## Isomers (computed, isolated molecules, 298.15 K, from a machine-learned potential, ±1.2 kJ/mol)

### C4HFN2O

isomer: enthalpy above the lowest of these (kJ/mol)
N#Cc1coc(F)n1: 0.0
N#Cc1nc(F)co1: 23.6
N#Cc1cc(F)on1: 112.9
N#Cc1cc(F)no1: 115.5

### C9H16BF4NO2

CN(CC(F)(F)F)[C@@H]1CC[C@@H](F)C[C@H]1B(O)O: 0.0
CN(CC(F)(F)F)[C@@H]1CC[C@@H](F)C[C@@H]1B(O)O: 5.1
CN(CC(F)(F)F)[C@@H]1CC[C@H](F)C[C@@H]1B(O)O: 6.7
CN(CC(F)(F)F)[C@@H]1CC[C@H](F)C[C@H]1B(O)O: 13.1

### C10H16O2

C=C(CO/C=C\CCO)C1CC1: 0.0
C=C(CO/C=C/CCO)C1CC1: 3.5

### C13H14O4

CC(=O)C/C=C\C(=O)OCOc1ccccc1: 0.0
CC(=O)C/C=C/C(=O)OCOc1ccccc1: 0.1

### C14H21N5O3S

CCO[C@@]12C[C@H](C(=O)OC)CN[C@@H]1C[C@H](Sc1ccnnn1)N2: 0.0
CCO[C@@]12C[C@@H](C(=O)OC)CN[C@@H]1C[C@@H](Sc1ccnnn1)N2: 8.1
CCO[C@@]12C[C@@H](C(=O)OC)CN[C@H]1C[C@H](Sc1ccnnn1)N2: 34.6
CCO[C@@]12C[C@@H](C(=O)OC)CN[C@H]1C[C@@H](Sc1ccnnn1)N2: 39.1

### C11H23N5O2S

CN[C@@H]([C@@](C)(c1cn[nH]n1)[C@H](N)C(C)C)S(C)(=O)=O: 0.0
CN[C@@H]([C@](C)(c1cn[nH]n1)[C@@H](N)C(C)C)S(C)(=O)=O: 2.4
CN[C@@H]([C@](C)(c1cn[nH]n1)[C@H](N)C(C)C)S(C)(=O)=O: 6.1
CN[C@@H]([C@@](C)(c1cn[nH]n1)[C@@H](N)C(C)C)S(C)(=O)=O: 13.6